Geometry, calculated (gas phase, Å, at the energy minimum)

24
C8H14OS
H -1.971 -2.393 -2.812
H 3.701 0.829 2.239
H 2.253 1.791 2.524
C -2.047 0.322 1.353
C -1.086 -0.557 1.639
S -0.573 -0.482 -3.258
C 0.678 0.598 0.534
H 2.219 0.048 2.789
H 0.544 1.482 -1.476
H -1.904 1.170 0.703
C -2.114 -1.418 -3.273
H -3.023 0.165 1.784
C 2.616 0.834 2.150
H -0.560 -1.334 -0.980
H -2.390 -1.556 -4.315
O 0.208 -0.549 1.235
C 0.293 0.587 -0.917
H 2.590 1.412 0.070
H 2.580 -0.324 0.321
H 0.253 1.489 1.012
C -0.286 -0.443 -1.533
C 2.190 0.620 0.706
H -1.271 -1.417 2.267
H -2.902 -0.874 -2.759

Structure: C=CO[C@H](/C=C/SC)CC

22
C8H12N2
H 1.219 -2.568 -1.096
N 2.755 1.506 2.081
H 0.953 1.415 -0.966
C -1.188 1.159 -0.714
H -0.034 -2.880 0.120
H -1.993 1.692 -0.205
H 0.157 2.864 -0.333
H 1.685 -1.423 1.080
C -1.103 -0.291 -0.211
N 1.069 -1.061 0.365
C 1.696 1.376 1.634
C 0.355 1.198 1.085
H -0.418 -0.696 1.855
H -0.048 -0.749 -2.048
H -0.351 1.673 1.770
H -2.063 -0.634 0.172
C -0.032 -0.283 0.918
C 0.153 1.777 -0.320
C -0.556 -1.289 -1.248
C 0.467 -2.097 -0.466
H -1.339 -1.900 -1.691
H -1.382 1.211 -1.784

Structure: N#C[C@H]1CC[C@H]2CCN[C@H]21

22
C8H12N2
H -1.554 -1.458 -2.029
H -0.687 -0.117 -2.749
H 0.673 -0.042 3.088
C 1.590 -0.497 1.149
C -0.210 0.584 0.130
H 1.608 1.292 2.420
N -2.524 2.451 -1.744
C -2.060 1.492 -1.293
H 2.395 0.001 0.605
H 0.456 1.241 -0.452
H -2.176 -0.216 -0.116
H -0.287 -1.424 0.736
C 0.430 -0.781 0.213
H 0.589 -2.278 -1.383
H 1.342 -0.728 -1.740
H -0.415 1.971 1.635
C -1.436 0.300 -0.729
N -0.319 0.973 1.518
H 2.002 -1.377 1.637
C -0.847 -0.658 -1.819
C 0.496 -1.204 -1.244
C 0.932 0.475 2.165

Structure: N#C[C@H]1CC[C@H]2CCN[C@@H]21

22
C8H12N2
H 1.201 0.515 -2.512
C -0.680 1.334 -1.745
H -1.676 -0.982 -0.338
C 1.458 -0.735 0.412
C -0.918 -0.254 -0.036
C 0.451 -0.525 -0.727
N -1.083 -2.762 2.357
C 0.847 0.021 1.590
C -0.645 -0.330 1.482
C -0.897 -1.682 1.986
H 1.277 -0.243 2.553
N -1.259 1.114 -0.421
H 2.454 -0.380 0.151
C 0.706 0.737 -1.569
H -0.668 2.395 -1.987
H 0.943 1.097 1.446
H 0.389 -1.400 -1.371
H 1.535 -1.794 0.661
H 1.329 1.437 -1.010
H -1.284 0.367 2.023
H -1.222 0.802 -2.539
H -2.258 1.268 -0.407

Structure: N#C[C@H]1CC[C@@H]2CCN[C@@H]21

38
C14H20O4
H 3.097 -1.303 2.197
C 2.475 -0.103 -0.544
C -2.006 -0.867 -0.762
C 2.170 -1.213 2.765
H -4.962 -0.401 -3.187
C -2.487 0.348 -1.235
H 2.165 -1.135 -0.371
H 0.625 -1.185 -2.481
H -0.311 1.774 4.070
H -0.261 0.018 3.791
H -2.466 -1.800 -1.049
H 1.984 -2.148 3.286
C 1.482 -0.623 -2.858
H 1.223 -0.146 -3.798
O 0.775 1.239 2.463
H 3.553 -0.129 -0.731
H -4.591 -1.258 -1.675
C -0.792 1.507 0.022
C -1.874 1.540 -0.835
O -3.539 0.483 -2.085
H 3.002 0.782 1.368
H 2.017 1.798 0.338
H -0.318 2.432 0.320
C 1.859 0.413 -1.835
C -0.294 0.292 0.505
C 2.171 0.771 0.665
H 2.272 -0.406 3.492
C -0.911 -0.884 0.107
H -0.544 -1.828 0.480
C -4.167 -0.708 -2.517
O 1.056 -1.004 1.915
H 2.299 -1.331 -3.003
H -2.259 2.474 -1.218
C 0.922 0.309 1.413
H -3.466 -1.351 -3.053
O 1.712 1.597 -2.038
C -0.335 0.995 3.314
H -1.276 1.050 2.764

Structure: COc1ccc(C(CCC(C)=O)(OC)OC)cc1

27
C8H9N3O5S2
N -2.558 0.563 -1.145
H 0.694 0.242 -2.059
H 0.358 -0.185 2.489
O -1.674 0.104 -1.864
C -0.147 -1.428 0.687
H 1.615 -2.274 1.502
O -1.034 -0.769 1.193
H 1.891 1.408 0.578
C 2.223 -0.728 0.146
O -3.735 0.272 -1.193
N -2.457 2.601 1.738
C -2.141 1.544 -0.163
C -1.014 2.331 -0.246
O 1.282 -0.426 2.333
H -0.068 -1.967 -1.370
C 1.090 1.013 -1.413
C 1.891 0.687 -0.230
H 3.233 -0.749 0.554
H -1.457 -2.613 -0.496
C 1.272 -1.273 1.215
C -0.394 -2.401 -0.426
N -2.917 1.712 0.931
S -1.026 3.271 1.166
S 0.197 2.575 -1.482
H 2.214 -1.361 -0.742
O 2.495 1.173 -1.437
H 0.169 -3.320 -0.267

Structure: CC(=O)[C@H](O)C[C@H]1O[C@@H]1Sc1snnc1[N+](=O)[O-]